**Molecules in contact (computed, isolated molecules, best geometry found, against the relaxed molecules far apart, ±0.4 kJ/mol)**

pair                 binding energy (kJ/mol)  closest contact
C=CC/C=C/Cl with CN  17.2                     H···N 2.40 Å